Calculated enthalpies of isomers of C9H15F2N (gas phase, 298.15 K, from a machine-learned potential, ±0.2 kcal/mol)

| isomer | ΔH relative to the lowest isomer listed (kcal/mol) |
| --- | --- |
| FC(F)[C@H]1CC[C@H]2NCCC[C@@H]21 | 0.0 |
| FC(F)[C@H]1CC[C@@H]2NCCC[C@@H]21 | 0.7 |
| FC(F)[C@H]1CC[C@H]2NCCC[C@H]21 | 1.2 |
| FC(F)[C@H]1CC[C@@H]2NCCC[C@H]21 | 1.5 |